Computed dissociation curves of C1CS1 and c1ccsc1, S···C (gas phase, molecules kept rigid in the shapes that they have in contact, zero with the same shapes far apart, ±0.004 eV)

distance (Å)	interaction energy (eV)
3.38	-0.073
3.58	-0.138
3.78	-0.154
3.98	-0.145
4.18	-0.128
4.48	-0.099
4.78	-0.074
5.28	-0.046
5.78	-0.028
6.78	-0.012
7.78	-0.006
9.78	-0.002